# Computed bonds broken and formed (isolated molecules, 298.15 K, bond dissociation enthalpies in kcal/mol, ±0.5 kcal/mol)

C=Cc1cn[nH]c1NCC + hydrogen sulfide, S -> methanethiol, CS + C=Cc1cn[nH]c1NC: ΔH 6.5 kcal/mol
  broken: C-C in C=Cc1cn[nH]c1NCC 82.3, S-H in hydrogen sulfide, S 90.9
  formed: C-S in methanethiol, CS 74.4, C-H in C=Cc1cn[nH]c1NC 92.3